## Conformers of CC(=O)Nc1cc([N+](=O)[O-])cc(C)c1CN (computed, isolated molecules, atoms numbered as in the SMILES, hydrogens last, ±0.004 eV)

| conformer | shape | relative energy (eV) |
| --- | --- | --- |
| 1 | C1-C2-N4-C5 -180°; C2-N4-C5-C6 23°; C6-C7-N8-O9 -178°; C12-C14-C15-N16 121°; C14-C15-N16-H28 -177°; hydrogen bond N4-H···N16 2.01 Å | 0.000 |
| 2 | C1-C2-N4-C5 170°; C2-N4-C5-C6 -116°; C6-C7-N8-O9 -2°; C12-C14-C15-N16 72°; C14-C15-N16-H28 -175°; hydrogen bond N16-H···O3 2.14 Å | 0.099 |
| 3 | C1-C2-N4-C5 4°; C2-N4-C5-C6 40°; C6-C7-N8-O9 176°; C12-C14-C15-N16 117°; C14-C15-N16-H28 178°; hydrogen bond N4-H···N16 2.11 Å | 0.115 |
| 4 | C1-C2-N4-C5 172°; C2-N4-C5-C6 -115°; C6-C7-N8-O9 177°; C12-C14-C15-N16 74°; C14-C15-N16-H28 -60°; hydrogen bond N16-H···O3 2.15 Å | 0.140 |
| 5 | C1-C2-N4-C5 -166°; C2-N4-C5-C6 112°; C6-C7-N8-O9 -179°; C12-C14-C15-N16 68°; C14-C15-N16-H28 -176° | 0.215 |